Calculated enthalpies of homolysis (gas phase, 298.15 K, some bonds left out, machine-learned potential, ±0.5 kcal/mol)

**NC(=O)PCc1cccs1**

bond: radicals formed | enthalpy of homolysis (kcal/mol)
- C-P: NC(=O)[PH] + [CH2]c1cccs1 | 60.3
- C-P: N[C]=O + [PH]Cc1cccs1 | 68.4
- P-H: NC(=O)[P]Cc1cccs1 + hydrogen atom, [H] | 80.5
- C-H: NC(=O)P[CH]c1cccs1 + hydrogen atom, [H] | 85.5
- C-N: amino radical, [NH2] + O=[C]PCc1cccs1 | 93.4
- C-C: [CH2]PC(N)=O + [c]1cccs1 | 105.5
- C-H: NC(=O)PCc1c[c]cs1 + hydrogen atom, [H] | 115.2
- C-H: NC(=O)PCc1[c]ccs1 + hydrogen atom, [H] | 115.9
- C-H: NC(=O)PCc1cc[c]s1 + hydrogen atom, [H] | 117.7

**CP(C)CC=CC(C)(C)C**

- C-P: C[P]C + [CH2]C=CC(C)(C)C | 59.9
- C-C: C[C](C)C=CCP(C)C + methyl radical, [CH3] | 73.0
- C-P: methyl radical, [CH3] + C[P]CC=CC(C)(C)C | 74.4
- C-H: CP(C)[CH]C=CC(C)(C)C + hydrogen atom, [H] | 85.1
- C-C: [CH2]P(C)C + [CH]=CC(C)(C)C | 96.4
- C-H: [CH2]P(C)CC=CC(C)(C)C + hydrogen atom, [H] | 97.1
- C-C: [CH]=CCP(C)C + tert-butyl radical, C[C](C)C | 98.4
- C-H: [CH2]C(C)(C)C=CCP(C)C + hydrogen atom, [H] | 102.4
- C-H: CP(C)C[C]=CC(C)(C)C + hydrogen atom, [H] | 107.4
- C-H: CP(C)CC=[C]C(C)(C)C + hydrogen atom, [H] | 108.3

**NC1(Oc2nocc2S(N)(=O)=O)CCCCO1**

- C-O: N[C]1CCCCO1 + NS(=O)(=O)c1conc1[O] | 78.3
- N-S: NC1(Oc2nocc2[S](=O)=O)CCCCO1 + amino radical, [NH2] | 78.9
- C-S: NC1(Oc2[c]con2)CCCCO1 + N[S](=O)=O | 92.5
- C-N: amino radical, [NH2] + NS(=O)(=O)c1conc1O[C]1CCCCO1 | 95.3
- C-H: NC1(Oc2nocc2S(N)(=O)=O)CCC[CH]O1 + hydrogen atom, [H] | 98.0
- C-H: NC1(Oc2nocc2S(N)(=O)=O)C[CH]CCO1 + hydrogen atom, [H] | 100.2
- C-H: NC1(Oc2nocc2S(N)(=O)=O)CC[CH]CO1 + hydrogen atom, [H] | 100.4
- C-H: NC1(Oc2nocc2S(N)(=O)=O)[CH]CCCO1 + hydrogen atom, [H] | 101.2
- N-H: [NH]C1(Oc2nocc2S(N)(=O)=O)CCCCO1 + hydrogen atom, [H] | 104.8
- N-H: [NH]S(=O)(=O)c1conc1OC1(N)CCCCO1 + hydrogen atom, [H] | 106.5
- C-O: NC1([O])CCCCO1 + NS(=O)(=O)c1[c]noc1 | 109.3
- C-H: NC1(Oc2no[c]c2S(N)(=O)=O)CCCCO1 + hydrogen atom, [H] | 119.7

**CC(O)=CC(=O)CCCl**

- C-C: [CH2]C(=O)C=C(C)O + [CH2]Cl | 82.4
- C-Cl: [CH2]CC(=O)C=C(C)O + chlorine atom, [Cl] | 84.4
- C-C: CC(O)=C[C]=O + [CH2]CCl | 87.5
- C-H: [CH2]C(O)=CC(=O)CCCl + hydrogen atom, [H] | 91.3
- C-H: CC(O)=CC(=O)[CH]CCl + hydrogen atom, [H] | 92.7
- O-H: CC([O])=CC(=O)CCCl + hydrogen atom, [H] | 95.9
- C-H: CC(O)=CC(=O)C[CH]Cl + hydrogen atom, [H] | 98.2
- C-C: [CH]=C(C)O + O=[C]CCCl | 110.4
- C-H: CC(O)=[C]C(=O)CCCl + hydrogen atom, [H] | 116.6
- C-O: C[C]=CC(=O)CCCl + hydroxyl radical, [OH] | 119.5

**COC(=O)c1nc(C(F)(F)F)c[nH]1**

- C-O: methyl radical, [CH3] + [O]C(=O)c1nc(C(F)(F)F)c[nH]1 | 91.3
- C-H: [CH2]OC(=O)c1nc(C(F)(F)F)c[nH]1 + hydrogen atom, [H] | 99.8
- C-O: methoxy radical, C[O] + O=[C]c1nc(C(F)(F)F)c[nH]1 | 102.5
- N-H: COC(=O)C1=NC(C(F)(F)F)=C[N]1 + hydrogen atom, [H] | 106.1
- C-C: CO[C]=O + FC(F)(F)c1c[nH][c]n1 | 112.2
- C-C: COC(=O)c1n[c]c[nH]1 + F[C](F)F | 114.7
- C-F: COC(=O)c1nc([C](F)F)c[nH]1 + fluorine atom, [F] | 121.8
- C-H: COC(=O)c1nc(C(F)(F)F)[c][nH]1 + hydrogen atom, [H] | 122.0

**COC(=O)C1C=CC(CF)C=C1**

- C-C: COC(=O)C1C=C[CH]C=C1 + [CH2]F | 67.6
- C-C: CO[C]=O + FCC1C=C[CH]C=C1 | 67.6
- C-H: COC(=O)[C]1C=CC(CF)C=C1 + hydrogen atom, [H] | 69.9
- C-H: COC(=O)C1C=C[C](CF)C=C1 + hydrogen atom, [H] | 76.0
- C-O: methyl radical, [CH3] + [O]C(=O)C1C=CC(CF)C=C1 | 87.8
- C-H: [CH2]OC(=O)C1C=CC(CF)C=C1 + hydrogen atom, [H] | 99.6
- C-O: methoxy radical, C[O] + O=[C]C1C=CC(CF)C=C1 | 99.8
- C-H: COC(=O)C1C=CC([CH]F)C=C1 + hydrogen atom, [H] | 100.2
- C-H: COC(=O)C1C=[C]C(CF)C=C1 + hydrogen atom, [H] | 110.2
- C-H: COC(=O)C1[C]=CC(CF)C=C1 + hydrogen atom, [H] | 110.9
- C-F: [CH2]C1C=CC(C(=O)OC)C=C1 + fluorine atom, [F] | 113.7

**OCc1ccnc(-c2ccccc2)n1**

- C-H: O[CH]c1ccnc(-c2ccccc2)n1 + hydrogen atom, [H] | 79.4
- C-O: hydroxyl radical, [OH] + [CH2]c1ccnc(-c2ccccc2)n1 | 85.2
- C-C: [CH2]O + [c]1ccnc(-c2ccccc2)n1 | 96.7
- O-H: [O]Cc1ccnc(-c2ccccc2)n1 + hydrogen atom, [H] | 106.4
- C-H: OCc1c[c]nc(-c2ccccc2)n1 + hydrogen atom, [H] | 106.9
- C-H: OCc1ccnc(-c2c[c]ccc2)n1 + hydrogen atom, [H] | 112.7
- C-H: OCc1ccnc(-c2cc[c]cc2)n1 + hydrogen atom, [H] | 112.8
- C-H: OCc1ccnc(-c2[c]cccc2)n1 + hydrogen atom, [H] | 113.3
- C-H: OCc1[c]cnc(-c2ccccc2)n1 + hydrogen atom, [H] | 115.0
- C-C: OCc1ccn[c]n1 + phenyl radical, [c]1ccccc1 | 117.9

**COc1cc(Cl)ccn1**

- C-O: methyl radical, [CH3] + [O]c1cc(Cl)ccn1 | 74.9
- C-Cl: COc1c[c]ccn1 + chlorine atom, [Cl] | 96.4
- C-H: [CH2]Oc1cc(Cl)ccn1 + hydrogen atom, [H] | 98.7
- C-O: methoxy radical, C[O] + Clc1c[c]ncc1 | 104.8
- C-H: COc1cc(Cl)c[c]n1 + hydrogen atom, [H] | 108.2
- C-H: COc1cc(Cl)[c]cn1 + hydrogen atom, [H] | 116.4
- C-H: COc1[c]c(Cl)ccn1 + hydrogen atom, [H] | 116.4